Vibrations, calculated (gas phase, harmonic)

P/C=C\[C@H]1CO1, C4H7OP

Vibrational wavenumbers, cm⁻¹: 65, 121, 158, 239, 320, 470, 534, 695, 732, 832, 848, 891, 908, 955, 1004, 1092, 1117, 1121, 1159, 1176, 1253, 1279, 1347, 1432, 1526, 1668, 2404, 2411, 3109, 3145, 3167, 3172, 3206
Zero-point energy: 261 kJ/mol
Entropy at 298.15 K (vibrations below 60 cm^-1 counted as 60): 349.7 J/(mol K)
Rotational constants (GHz): 8.126, 1.334, 1.253

P/C=C/CCl, C3H6ClP

Vibrational wavenumbers, cm⁻¹: 78, 129, 180, 221, 328, 422, 691, 715, 786, 885, 891, 943, 988, 1099, 1102, 1176, 1273, 1303, 1329, 1489, 1671, 2404, 2424, 3089, 3138, 3149, 3165
Zero-point energy: 210 kJ/mol
Entropy at 298.15 K (vibrations below 60 cm^-1 counted as 60): 345.5 J/(mol K)
Rotational constants (GHz): 13.633, 0.950, 0.924